## Reaction enthalpies from bond strengths, calculated (isolated molecules, 298.15 K, bond dissociation enthalpies in kJ/mol, ±2 kJ/mol)

COCOc1nnno1 + methane, C -> CCOC + Oc1nnno1; broken C-O in COCOc1nnno1 322.8, C-H in methane, C 438.0; formed C-C in CCOC 364.9, O-H in Oc1nnno1 401.1; ΔH 760.8 - 766.0 = -5.2 kJ/mol

CC(Cl)CCN + chloromethane, CCl -> ethane, CC + NCCC(Cl)Cl; broken C-C in CC(Cl)CCN 371.6, C-Cl in chloromethane, CCl 349.7; formed C-C in ethane, CC 376.5, C-Cl in NCCC(Cl)Cl 335.9; ΔH 721.3 - 712.4 = 8.9 kJ/mol